**Computed bond dissociation enthalpy by substituent (isolated molecules, 298.15 K, machine-learned potential, ±2 kJ/mol)**

substituent,molecule,product,bond dissociation enthalpy (kJ/mol)
carbamoyl,NC(=O)c1cccc(C(=O)NCO)c1,NC(=O)c1[c]ccc(C(=O)NCO)c1 + [H],465
isopropyl,CC(C)c1cccc(C(=O)NCO)c1,CC(C)c1[c]ccc(C(=O)NCO)c1 + [H],470
vinyl,C=Cc1cccc(C(=O)NCO)c1,C=Cc1[c]ccc(C(=O)NCO)c1 + [H],470
ethyl,CCc1cccc(C(=O)NCO)c1,CCc1[c]ccc(C(=O)NCO)c1 + [H],472
mercapto,O=C(NCO)c1cccc(S)c1,O=C(NCO)c1cc[c]c(S)c1 + [H],474